Computed electron affinities of radicals (gas phase, 298.15 K, machine-learned potential, ±0.02 eV):

radical: anion; electron affinity (eV)
[NH]Cc1cccc(NC(=O)Nc2ccccn2)c1: [NH-]Cc1cccc(NC(=O)Nc2ccccn2)c1; 1.153
CN(CF)C(=O)[CH]O: CN(CF)C(=O)[CH-]O; 1.372
CC(=O)NC1CC([NH])CCC1=O: CC(=O)NC1CC([NH-])CCC1=O; 1.393
NC[C](N)C(=O)OCF: NC[C-](N)C(=O)OCF; 1.423
[NH]CC(N)C(=O)OCF: [NH-]CC(N)C(=O)OCF; 1.523
[CH2]C(=O)NC1CC(N)CCC1=O: [CH2-]C(=O)NC1CC(N)CCC1=O; 1.649
[NH]C(CN)C(=O)OCF: [NH-]C(CN)C(=O)OCF; 1.662
CC(=O)N[C]1CC(N)CCC1=O: CC(=O)N[C-]1CC(N)CCC1=O; 1.758
CC(C)[N]c1ccccc1N=CC12CCCCC1CC2: CC(C)[N-]c1ccccc1N=CC12CCCCC1CC2; 1.860
CC(=O)NC1CC(N)C[CH]C1=O: CC(=O)NC1CC(N)C[CH-]C1=O; 2.193
CN(C)c1ccc2ccc(C[O])nc2c1: CN(C)c1ccc2ccc(C[O-])nc2c1; 2.209
Cn1cnc(C#N)c1[NH]: Cn1cnc(C#N)c1[NH-]; 2.233
COC(=O)c1cccc(C(=O)NCC[O])c1: COC(=O)c1cccc(C(=O)NCC[O-])c1; 2.416
NC(=O)c1cc(C[O])ccn1: NC(=O)c1cc(C[O-])ccn1; 2.563
COCCN=C([CH]C(=O)O)OC: COCCN=C([CH-]C(=O)O)OC; 2.609
CN(CF)C(=O)C[O]: CN(CF)C(=O)C[O-]; 2.615
CC(=O)[N]C1CC(N)CCC1=O: CC(=O)[N-]C1CC(N)CCC1=O; 2.825
NCc1cccc([N]C(=O)Nc2ccccn2)c1: NCc1cccc([N-]C(=O)Nc2ccccn2)c1; 2.987
[NH]C(=O)c1cc(CO)ccn1: [NH-]C(=O)c1cc(CO)ccn1; 3.027
NCc1cccc(NC(=O)[N]c2ccccn2)c1: NCc1cccc(NC(=O)[N-]c2ccccn2)c1; 3.190
COC(=O)c1cccc(C(=O)[N]CCO)c1: COC(=O)c1cccc(C(=O)[N-]CCO)c1; 3.434
COCCN=C(CC([O])=O)OC: COCCN=C(CC(=O)[O-])OC; 3.795